Relaxed molecules, computed positions (Å). Atoms in the order of the SMILES, hydrogens last

N1: at (3.075, 1.168, -0.428)
C2: at (2.014, 0.926, -0.818)
C3: at (0.647, 0.630, -1.240)
C4: at (-0.323, 0.737, -0.060)
C5: at (-1.745, 0.517, -0.533)
O6: at (-2.060, 0.454, -1.693)
C7: at (0.026, -0.120, 1.161)
C8: at (-0.006, -1.609, 0.939)
F9: at (-1.211, -1.977, 0.416)
F10: at (0.942, -1.992, 0.044)
H11: at (0.350, 1.335, -2.015)
H12: at (0.616, -0.363, -1.681)
H13: at (-0.308, 1.773, 0.297)
H14: at (-2.502, 0.458, 0.268)
H15: at (-0.680, 0.100, 1.964)
H16: at (1.019, 0.144, 1.523)
H17: at (0.149, -2.180, 1.852)

SMILES: N#CC[C@@H](C=O)CC(F)F


C1: at (4.672, -1.469, 1.713)
O2: at (3.438, -2.119, 1.944)
C3: at (2.310, -1.436, 1.613)
C4: at (2.295, -0.154, 1.072)
C5: at (1.073, 0.448, 0.774)
C6: at (-0.134, -0.198, 1.006)
C7: at (-1.436, 0.441, 0.632)
C8: at (-1.938, 0.065, -0.748)
N9: at (-1.410, -0.775, -1.544)
C10: at (-3.153, 0.834, -1.215)
C11: at (-2.647, 2.117, -1.857)
C12: at (-2.383, 2.052, -3.334)
O13: at (-2.430, 3.104, -1.190)
C14: at (-0.095, -1.486, 1.549)
C15: at (1.107, -2.102, 1.852)
H16: at (5.440, -2.160, 2.043)
H17: at (4.744, -0.544, 2.288)
H18: at (4.810, -1.250, 0.653)
H19: at (3.211, 0.383, 0.881)
H20: at (1.069, 1.446, 0.354)
H21: at (-2.219, 0.169, 1.347)
H22: at (-1.365, 1.531, 0.669)
H23: at (-0.579, -1.186, -1.118)
H24: at (-3.696, 0.230, -1.937)
H25: at (-3.790, 1.100, -0.373)
H26: at (-1.808, 1.154, -3.561)
H27: at (-1.859, 2.944, -3.664)
H28: at (-3.335, 1.967, -3.861)
H29: at (-1.023, -2.012, 1.739)
H30: at (1.138, -3.095, 2.275)

SMILES: COc1ccc(CC(=N)CC(C)=O)cc1


C1: at (0.583, 2.609, 0.338)
C2: at (-0.195, 1.601, -0.080)
C3: at (0.202, 0.227, 0.103)
C4: at (-0.531, -0.845, -0.284)
C5: at (-1.800, -0.690, -0.928)
N6: at (-2.823, -0.522, -1.445)
C7: at (-0.073, -2.229, -0.070)
O8: at (-0.694, -3.209, -0.398)
C9: at (1.239, -2.370, 0.597)
N10: at (2.266, -2.472, 1.120)
H11: at (1.530, 2.421, 0.825)
H12: at (0.286, 3.638, 0.202)
H13: at (-1.142, 1.797, -0.566)
H14: at (1.154, 0.043, 0.586)

SMILES: C=C/C=C(\C#N)C(=O)C#N